# Reaction thermochemistry (calculated, isolated molecules, 298.15 K, machine-learned potential, ±0.7 kcal/mol)

reaction	reaction enthalpy (kcal/mol)
CSPC[SiH3] + ClCl (chlorine) ⇌ CSPC([SiH3])Cl + Cl (hydrogen chloride)	-25.6
CSPC[SiH3] + ClCl (chlorine) ⇌ [SiH3]CPSCCl + Cl (hydrogen chloride)	-27.6
C[Si](C)(C)CPB(O)O + ClCl (chlorine) ⇌ C[Si](C)(CCl)CPB(O)O + Cl (hydrogen chloride)	-26.5
C[Si](C)(C)CPB(O)O + ClCl (chlorine) ⇌ C[Si](C)(C)C(Cl)PB(O)O + Cl (hydrogen chloride)	-26.4
C[Si](C)(C)PCCc1ccccc1 + C (methane) ⇌ CCP[Si](C)(C)C + Cc1ccccc1 (toluene)	4.2
C[Si](C)(C)PCCc1ccccc1 + ClCl (chlorine) ⇌ C[Si](C)(C)PCC(Cl)c1ccccc1 + Cl (hydrogen chloride)	-30.5
Cc1ccc(CPCF)cc1 + ClCl (chlorine) ⇌ Cc1ccc(CPCF)cc1Cl + Cl (hydrogen chloride)	-30.3
Cc1ccc(CPCF)cc1 + ClCl (chlorine) ⇌ FCPCc1ccc(CCl)cc1 + Cl (hydrogen chloride)	-27.4
Cc1ccc(CPc2ccc(N)cc2)cc1 + ClCl (chlorine) ⇌ Cc1ccc(CPc2ccc(N)cc2)cc1Cl + Cl (hydrogen chloride)	-31.2
Cc1ccc(CPc2ccc(N)cc2)cc1 + ClCl (chlorine) ⇌ Cc1ccc(CPc2ccc(N)cc2)c(Cl)c1 + Cl (hydrogen chloride)	-30.6
Cc1ccc(PCP(C)C)cc1 + ClCl (chlorine) ⇌ Cc1ccc(PCP(C)C)c(Cl)c1 + Cl (hydrogen chloride)	-30.3
Cc1ccc(PCP(C)C)cc1 + O[N+](=O)[O-] (nitric acid) ⇌ Cc1ccc(PCP(C)C)c([N+](=O)[O-])c1 + O (water)	-29.4
Cc1ccc(PCc2ccc(C#N)cc2)cc1 + ClCl (chlorine) ⇌ N#Cc1ccc(CPc2ccc(CCl)cc2)cc1 + Cl (hydrogen chloride)	-27.3
Cc1ccc(PCc2ccc(C#N)cc2)cc1 + O (water) ⇌ Cc1ccc(PCc2ccc(C(N)=O)cc2)cc1	-17.2
ClCPCc1ccccc1 + ClCl (chlorine) ⇌ ClCPC(Cl)c1ccccc1 + Cl (hydrogen chloride)	-26.9
ClCPCc1ccccc1 + C (methane) ⇌ CPCCl + Cc1ccccc1 (toluene)	3.7